Molecules relaxed and distorted: calculated positions (Å); atoms in the order of the SMILES, hydrogens last

**C=C(C)/C=C/C(=C)C1CC1**

Relaxed:
24
positions
C -1.737 2.806 -1.016
C -0.518 2.255 -0.900
C 0.725 3.037 -1.204
C -0.391 0.868 -0.469
C 0.776 0.215 -0.315
C 0.897 -1.177 0.114
C 2.114 -1.713 0.299
C -0.356 -1.950 0.326
C -0.408 -3.119 1.262
C -1.086 -1.831 1.640
H -1.863 3.831 -1.331
H -2.629 2.235 -0.793
H 1.382 3.080 -0.335
H 1.289 2.572 -2.014
H 0.476 4.054 -1.498
H -1.318 0.348 -0.255
H 1.708 0.729 -0.517
H 2.240 -2.744 0.599
H 3.007 -1.121 0.150
H -0.991 -2.015 -0.548
H 0.491 -3.379 1.798
H -1.029 -3.956 0.982
H -0.614 -1.230 2.403
H -2.165 -1.794 1.624

0.272 eV higher:
24
positions
C -1.732 2.800 -1.001
C -0.529 2.284 -0.895
C 0.736 3.035 -1.215
C -0.391 0.851 -0.486
C 0.789 0.197 -0.339
C 0.909 -1.159 0.128
C 2.135 -1.708 0.288
C -0.385 -1.947 0.326
C -0.395 -3.124 1.249
C -1.086 -1.861 1.621
H -1.850 3.838 -1.346
H -2.635 2.218 -0.803
H 1.387 3.105 -0.327
H 1.264 2.567 -2.067
H 0.499 4.067 -1.525
H -1.312 0.350 -0.233
H 1.681 0.715 -0.515
H 2.260 -2.747 0.610
H 2.983 -1.121 0.128
H -0.984 -2.065 -0.523
H 0.507 -3.382 1.824
H -1.015 -3.949 0.988
H -0.611 -1.228 2.387
H -2.166 -1.796 1.593

**CP(C)C/N=C/OC(F)(F)F**

0.222 eV higher:
20
positions
C -0.180 -0.250 -2.407
P -0.331 -1.721 -1.345
C 1.349 -1.672 -0.576
C -1.370 -1.044 0.050
N -0.821 0.186 0.541
C -0.418 0.213 1.755
O 0.155 1.278 2.363
C 0.299 2.471 1.642
F 1.098 2.253 0.602
F -0.879 2.943 1.229
F 0.890 3.361 2.471
H 0.506 -0.462 -3.224
H -1.176 -0.037 -2.889
H 0.089 0.646 -1.875
H 2.122 -1.953 -1.271
H 1.590 -0.671 -0.183
H 1.402 -2.363 0.248
H -1.426 -1.836 0.765
H -2.351 -0.878 -0.354
H -0.426 -0.613 2.433

Relaxed:
20
positions
C -0.205 -0.241 -2.419
P -0.315 -1.725 -1.348
C 1.342 -1.655 -0.561
C -1.343 -1.037 0.036
N -0.841 0.215 0.561
C -0.432 0.213 1.743
O 0.124 1.309 2.360
C 0.291 2.458 1.646
F 1.081 2.287 0.594
F -0.856 2.971 1.232
F 0.867 3.325 2.460
H 0.509 -0.440 -3.217
H -1.175 -0.052 -2.879
H 0.105 0.642 -1.862
H 2.088 -1.958 -1.294
H 1.587 -0.656 -0.200
H 1.387 -2.362 0.268
H -1.426 -1.817 0.803
H -2.339 -0.865 -0.374
H -0.447 -0.613 2.448

**OB(O)CO/C=C\C(F)F**

8.584 eV higher:
17
positions
O 3.342 -0.946 1.207
B 2.458 -0.909 0.529
O 2.380 -1.005 -0.891
C 0.746 -0.401 1.046
O 0.070 -0.276 0.014
C -1.244 -0.046 0.535
C -2.405 0.826 -0.107
C -1.945 1.403 -1.523
F -2.513 0.589 -2.635
F -2.628 2.546 -1.513
H 4.091 -1.606 0.574
H 1.510 -0.831 -1.196
H 0.988 0.493 1.718
H 0.571 -1.203 1.725
H -1.533 -0.461 1.684
H -3.249 0.824 0.121
H -0.814 1.413 -1.713

Relaxed:
17
positions
O 3.356 -1.166 1.209
B 2.279 -0.891 0.433
O 2.345 -1.019 -0.915
C 0.946 -0.434 1.150
O -0.020 -0.112 0.138
C -1.284 0.070 0.587
C -2.227 0.665 -0.142
C -1.968 1.241 -1.482
F -2.577 0.497 -2.453
F -2.507 2.488 -1.565
H 4.114 -1.450 0.692
H 1.504 -0.796 -1.322
H 1.112 0.432 1.794
H 0.561 -1.241 1.783
H -1.492 -0.328 1.574
H -3.232 0.735 0.246
H -0.911 1.311 -1.728

**C=C[C@H](CC(=O)O)C[C@@H]([SiH3])C=C**

Relaxed:
28
positions
C 0.948 2.580 -1.006
C 0.684 1.975 0.151
C -0.382 0.940 0.346
C -1.364 1.404 1.417
C -2.604 0.554 1.491
O -2.954 -0.263 0.682
O -3.329 0.836 2.595
C 0.242 -0.409 0.727
C 1.070 -1.026 -0.406
Si 1.910 -2.611 0.165
C 0.225 -1.322 -1.608
C 0.557 -1.034 -2.867
H 0.383 2.345 -1.900
H 1.733 3.317 -1.090
H 1.276 2.223 1.028
H -0.928 0.816 -0.591
H -1.700 2.424 1.216
H -0.900 1.426 2.404
H -4.115 0.278 2.551
H 0.868 -0.268 1.614
H -0.556 -1.103 1.004
H 1.865 -0.331 -0.696
H 2.814 -3.118 -0.886
H 0.887 -3.635 0.463
H 2.690 -2.351 1.395
H -0.719 -1.822 -1.410
H -0.090 -1.300 -3.691
H 1.485 -0.528 -3.102

8.189 eV higher:
28
positions
C 0.972 2.740 -0.989
C 0.565 1.957 0.239
C -0.309 0.906 0.259
C -1.415 1.409 1.328
C -2.612 0.696 1.441
O -3.019 -0.523 0.841
O -3.208 0.986 2.616
C 0.269 -0.467 0.753
C 0.948 -0.953 -0.449
Si 2.140 -2.593 0.147
C 0.077 -1.031 -1.505
C 0.658 -1.160 -2.851
H 0.395 2.406 -2.018
H 1.829 3.343 -1.214
H 1.042 2.300 1.041
H -0.855 0.791 -0.928
H -1.849 2.475 1.090
H -0.996 1.523 2.412
H -4.068 0.274 2.520
H 0.937 -0.424 1.700
H -0.628 -1.166 0.875
H 1.956 -0.346 -0.716
H 2.884 -2.999 -0.837
H 1.015 -3.708 0.650
H 2.790 -2.328 1.377
H -0.734 -1.814 -1.438
H -0.102 -1.535 -3.747
H 1.549 -0.447 -3.165

**Cc1ccc(/C=C\C=C/C2CC2)cc1**

0.601 eV higher:
30
positions
C 2.486 3.212 3.476
C 1.576 2.637 2.434
C 0.289 3.201 2.275
C -0.566 2.712 1.328
C -0.147 1.712 0.391
C -1.086 1.219 -0.649
C -1.234 -0.051 -1.057
C -0.567 -1.232 -0.482
C -0.632 -2.405 -1.086
C -1.198 -2.831 -2.386
C -1.902 -4.184 -2.470
C -0.618 -3.935 -3.153
C 1.152 1.204 0.545
C 1.979 1.712 1.571
H 3.115 4.003 3.049
H 1.953 3.644 4.347
H 3.161 2.430 3.849
H -0.034 3.963 2.943
H -1.585 3.136 1.221
H -1.723 2.012 -1.090
H -1.949 -0.195 -1.833
H -0.096 -1.142 0.419
H -0.147 -3.284 -0.544
H -1.675 -2.065 -2.917
H -1.942 -4.786 -1.550
H -2.845 -4.245 -3.081
H -0.637 -3.869 -4.246
H 0.243 -4.378 -2.787
H 1.488 0.466 -0.128
H 2.994 1.267 1.615

Relaxed:
30
positions
C 2.500 3.220 3.477
C 1.572 2.683 2.424
C 0.281 3.189 2.277
C -0.563 2.715 1.283
C -0.154 1.700 0.411
C -1.079 1.222 -0.626
C -1.230 -0.044 -1.063
C -0.581 -1.225 -0.520
C -0.615 -2.449 -1.075
C -1.237 -2.823 -2.354
C -1.916 -4.170 -2.458
C -0.611 -3.943 -3.154
C 1.146 1.206 0.548
C 1.990 1.689 1.540
H 3.121 4.023 3.075
H 1.944 3.624 4.321
H 3.166 2.442 3.846
H -0.066 3.963 2.950
H -1.561 3.123 1.187
H -1.718 1.980 -1.064
H -1.946 -0.201 -1.860
H -0.062 -1.110 0.422
H -0.130 -3.262 -0.543
H -1.679 -2.027 -2.933
H -1.917 -4.787 -1.573
H -2.811 -4.229 -3.058
H -0.615 -3.849 -4.229
H 0.270 -4.405 -2.738
H 1.506 0.455 -0.141
H 2.994 1.291 1.625

**CO[C@](O)(CCN)OC(F)(F)F**

Relaxed:
22
positions
C 0.990 -0.095 2.296
O -0.059 -0.663 1.527
C -0.457 0.037 0.397
O -1.540 -0.601 -0.123
C 0.677 0.222 -0.610
C 1.191 -1.112 -1.134
N 0.142 -1.771 -1.928
O -0.854 1.347 0.877
C -1.842 2.020 0.275
F -3.052 1.550 0.550
F -1.790 3.275 0.718
F -1.724 2.062 -1.059
H 1.029 -0.669 3.215
H 0.788 0.949 2.530
H 1.954 -0.178 1.788
H -1.208 -1.189 -0.832
H 1.484 0.777 -0.136
H 0.303 0.833 -1.431
H 2.110 -0.950 -1.702
H 1.428 -1.763 -0.295
H 0.062 -1.336 -2.837
H 0.364 -2.744 -2.082

0.368 eV higher:
22
positions
C 1.017 -0.066 2.303
O -0.065 -0.648 1.531
C -0.433 0.008 0.387
O -1.494 -0.598 -0.083
C 0.658 0.239 -0.593
C 1.195 -1.108 -1.164
N 0.107 -1.789 -1.895
O -0.853 1.374 0.839
C -1.861 2.020 0.315
F -3.063 1.549 0.522
F -1.808 3.309 0.715
F -1.706 2.115 -1.022
H 1.036 -0.664 3.214
H 0.787 0.952 2.526
H 1.970 -0.206 1.762
H -1.202 -1.185 -0.814
H 1.513 0.791 -0.132
H 0.287 0.813 -1.445
H 2.117 -0.963 -1.696
H 1.415 -1.789 -0.304
H 0.064 -1.332 -2.825
H 0.365 -2.734 -2.053